Distorted molecules, calculated positions (Å) and forces (eV/Å, ±0.009). Atoms in the order of the SMILES, hydrogens last

c1ccc([C@@H]2CC[C@@H](c3ccncc3)C2)cc1

Energy above the relaxed shape: 2.55 eV

atom x y z Fx Fy Fz
C1 0.72 4.35 -2.55 -0.88 -2.62 2.82
C2 1.27 3.12 -3.13 -4.43 1.94 5.20
C3 0.87 1.94 -2.53 1.28 -0.13 -1.45
C4 0.08 1.85 -1.38 0.67 -3.22 -1.22
C5 -0.27 0.47 -0.86 -0.15 1.42 2.57
C6 -1.79 0.18 -0.64 1.25 -0.15 -2.50
C7 -1.69 -1.09 0.16 -3.99 1.78 2.19
C8 -0.67 -0.83 1.21 1.09 0.33 3.47
C9 0.04 -2.13 1.69 1.21 0.73 -1.68
C10 -0.05 -2.62 2.97 1.02 -2.02 -2.28
C11 0.52 -3.86 3.30 -0.41 3.76 -1.65
N12 1.32 -4.44 2.48 1.75 -2.74 -0.88
C13 1.52 -3.96 1.27 0.65 -0.01 -2.65
C14 0.95 -2.81 0.78 -2.08 1.15 2.06
C15 0.28 0.28 0.67 -0.37 -4.78 -4.65
C16 -0.37 2.93 -0.77 0.06 5.68 -1.06
C17 -0.09 4.29 -1.33 2.53 -5.82 -3.32
H18 1.00 5.30 -2.89 0.32 1.22 -0.79
H19 1.85 3.21 -3.92 2.55 -0.03 -3.49
H20 1.26 1.03 -3.01 -0.34 0.09 0.46
H21 0.17 -0.30 -1.47 0.15 -0.44 -0.50
H22 -2.22 1.03 -0.08 -0.12 -0.56 -0.38
H23 -2.27 -0.01 -1.66 0.20 0.61 1.55
H24 -2.73 -1.25 0.61 1.36 -0.24 -0.31
H25 -1.48 -1.93 -0.38 0.71 -1.97 -1.73
H26 -1.12 -0.36 2.17 0.26 -0.89 -1.44
H27 -0.66 -2.18 3.63 -2.23 1.80 2.54
H28 0.45 -4.17 4.26 -0.32 -1.45 2.75
H29 2.14 -4.53 0.50 -0.38 0.27 1.45
H30 1.04 -2.38 -0.20 0.40 -0.40 -0.26
H31 0.21 1.14 1.14 -0.32 3.97 2.38
H32 1.30 -0.07 0.60 0.37 0.12 0.25
H33 -1.01 2.93 0.06 -0.67 -0.30 1.16
H34 -0.47 5.08 -0.86 -1.16 2.91 1.40

O=[N+]([O-])COP(=O)(O)O

Energy above the relaxed shape: 1.12 eV

atom x y z Fx Fy Fz
O1 0.12 1.56 1.38 0.13 0.39 0.15
N2 -0.47 0.59 1.84 -0.16 -0.31 0.05
O3 -0.78 0.43 3.00 0.10 0.13 -0.13
C4 -0.85 -0.54 0.91 -0.01 0.00 -0.20
O5 -0.79 -0.14 -0.41 -0.19 -0.10 0.22
P6 0.63 -0.12 -1.17 0.23 0.70 0.12
O7 1.59 -0.97 -0.49 0.01 -0.18 0.08
O8 0.26 -0.51 -2.64 -0.06 -0.08 -0.06
O9 0.93 1.39 -1.36 -0.41 2.74 4.33
H10 -1.86 -0.81 1.17 0.00 0.01 0.02
H11 -0.13 -1.33 1.14 0.02 -0.01 0.02
H12 0.52 -1.41 -2.84 0.02 0.00 0.00
H13 0.81 2.00 -0.27 0.33 -3.28 -4.60

C=C/C=C/C(=C)S(C)(=O)=O

Energy above the relaxed shape: 0.31 eV

atom x y z Fx Fy Fz
C1 -1.42 1.81 -2.83 -0.89 1.00 -1.07
C2 -1.02 1.91 -1.54 -0.14 -0.43 -1.23
C3 -0.30 0.88 -0.87 0.78 -1.41 -0.36
C4 0.14 0.97 0.40 -0.07 0.67 0.60
C5 0.89 0.02 1.20 0.18 0.13 -1.04
C6 1.48 0.29 2.37 -1.09 2.02 -0.27
S7 1.13 -1.61 0.56 -2.02 -0.54 1.07
C8 -0.55 -2.28 0.64 0.57 1.00 -1.22
O9 1.89 -2.32 1.54 0.64 -0.37 0.02
O10 1.49 -1.58 -0.81 0.57 0.13 -0.63
H11 -2.01 2.66 -3.33 1.10 -1.52 0.93
H12 -1.20 0.92 -3.46 -0.14 0.71 0.71
H13 -1.23 2.79 -0.99 -0.30 0.79 0.44
H14 -0.01 -0.01 -1.43 -0.33 0.33 0.03
H15 -0.08 1.91 0.89 -0.01 0.08 0.31
H16 1.36 1.34 2.75 0.34 -1.17 -0.07
H17 1.99 -0.46 2.88 0.69 -0.59 0.73
H18 -0.43 -3.28 0.26 -0.16 -0.23 -0.09
H19 -0.88 -2.27 1.65 -0.17 -0.05 0.75
H20 -1.20 -1.66 0.00 0.45 -0.55 0.39

C=C(C)CC#CC

Energy above the relaxed shape: 3.61 eV

atom x y z Fx Fy Fz
C1 -0.89 1.17 1.14 -0.01 1.12 1.07
C2 -0.92 -0.15 1.07 0.54 -1.29 -0.62
C3 -1.78 -1.03 1.91 0.19 0.81 3.83
C4 -0.15 -0.97 0.04 1.66 -0.57 -0.15
C5 0.72 -0.31 -0.98 -18.02 -15.32 18.05
C6 1.38 0.26 -1.55 18.73 18.10 -18.00
C7 2.17 1.21 -2.51 2.20 -4.78 -0.98
H8 -0.17 1.71 0.50 -0.80 -0.03 0.48
H9 -1.49 1.65 1.97 0.97 -0.29 -1.36
H10 -2.32 -0.40 2.77 0.79 -1.26 -2.10
H11 -1.25 -1.85 2.56 -0.52 1.40 -1.61
H12 -2.48 -1.50 1.27 -0.93 -0.60 -0.25
H13 0.43 -1.78 0.63 -0.76 1.17 -1.09
H14 -0.84 -1.47 -0.61 -0.94 -0.80 0.16
H15 1.87 0.90 -3.63 0.44 1.10 2.46
H16 3.35 0.78 -2.46 -3.06 1.40 -0.10
H17 2.20 2.27 -2.33 -0.49 -0.14 0.21